## Enthalpies of isomers (calculated, isolated molecules, 298.15 K, machine-learned potential, ±0.014 eV)

### C6H6BrF3O2

isomer: enthalpy above the lowest of these (eV)
- C=C(Br)CO/C=C/OC(F)(F)F: 0.013
- C=C(Br)CO/C=C\OC(F)(F)F: 0.000

### C7H3BrF3N9O4

- O=[N+]([O-])c1nc([N+](=O)[O-])n(/C=C/n2nnnc2Br)c1NC(F)(F)F: 0.066
- O=[N+]([O-])c1nc([N+](=O)[O-])n(/C=C\n2nnnc2Br)c1NC(F)(F)F: 0.000

### C17H22N5P

- CN(c1ccccc1)[C@@H]1CC[C@@]1(/C=N\c1nccnn1)P(C)C: 0.213
- CN(c1ccccc1)[C@@H]1CC[C@]1(/C=N\c1nccnn1)P(C)C: 0.179
- CN(c1ccccc1)[C@@H]1CC[C@]1(/C=N/c1nccnn1)P(C)C: 0.056
- CN(c1ccccc1)[C@@H]1CC[C@@]1(/C=N/c1nccnn1)P(C)C: 0.000